## Calculated conformers (isolated molecules, atoms numbered as in the SMILES, hydrogens last, ±0.1 kcal/mol)

### O=C(O)[C@H]1CN1c1ccc(C(F)(F)F)cc1

conformer	shape	energy above the lowest (kcal/mol)
1	O1-C2-O3-H17 175°; O1-C2-C4-C5 118°; C5-N6-C7-C8 -129°; C9-C10-C11-F12 30°	0.00
2	O1-C2-O3-H17 2°; O1-C2-C4-C5 152°; C5-N6-C7-C8 -127°; C9-C10-C11-F12 -87°	0.56
3	O1-C2-O3-H17 0°; O1-C2-C4-C5 -25°; C5-N6-C7-C8 56°; C9-C10-C11-F12 -149°	0.59
4	O1-C2-O3-H17 3°; O1-C2-C4-C5 165°; C5-N6-C7-C8 -48°; C9-C10-C11-F12 -84°	1.41
5	O1-C2-O3-H17 175°; O1-C2-C4-C5 117°; C5-N6-C7-C8 -39°; C9-C10-C11-F12 -153°	3.01

### O=C(O)[C@H]1CN1c1ccc([N+](=O)[O-])cc1

conformer	shape	energy above the lowest (kcal/mol)
1	O1-C2-O3-H16 175°; O1-C2-C4-C5 118°; C5-N6-C7-C8 54°; C9-C10-N11-O12 0°	0.00
2	O1-C2-O3-H16 1°; O1-C2-C4-C5 -25°; C5-N6-C7-C8 138°; C9-C10-N11-O12 -179°	0.02
3	O1-C2-O3-H16 1°; O1-C2-C4-C5 149°; C5-N6-C7-C8 56°; C9-C10-N11-O12 1°	0.15
4	O1-C2-O3-H16 0°; O1-C2-C4-C5 -21°; C5-N6-C7-C8 57°; C9-C10-N11-O12 -178°	0.16
5	O1-C2-O3-H16 175°; O1-C2-C4-C5 118°; C5-N6-C7-C8 -40°; C9-C10-N11-O12 180°	3.25